## Tautomers (computed, isolated molecules, 298.15 K, from a machine-learned potential, ±0.016 eV)

tautomer A	tautomer B	ΔH (A to B) (eV)	ΔG (A to B) (eV)
NC(=O)c1ncns1	N=C(O)c1ncns1	0.538	0.559